Electron affinities of radicals (computed, isolated molecules, 298.15 K, from a machine-learned potential, ±0.02 eV)

radical: anion; electron affinity (eV)
FC(F)(F)C1C[N]CCO1: FC(F)(F)C1C[N-]CCO1; 1.357
[C]#Cc1c[nH]c(C(N)=O)n1: [C-]#Cc1c[nH]c(C(N)=O)n1; 3.162
C#CC1=C[N]C(C(N)=O)=N1: C#Cc1c[n-]c(C(N)=O)n1; 3.395
C#Cc1c[nH]c(C([NH])=O)n1: C#Cc1c[nH]c(C([NH-])=O)n1; 3.356
O=Cc1ccccc1OC(=O)c1ccc2c(c1)[N]C=C2: O=Cc1ccccc1OC(=O)c1ccc2cc[n-]c2c1; 3.133